Conformers, calculated (isolated molecules, atoms numbered as in the SMILES, hydrogens last, from a machine-learned potential, ±0.1 kcal/mol)

COC(=O)C[C@@H](C)OC(=O)COc1ccccc1

| conformer | shape | energy above the lowest (kcal/mol) |
| --- | --- | --- |
| 1 | C1-O2-C3-O4 -1°; O2-C3-C5-C6 167°; C3-C5-C6-C7 177°; C5-C6-O8-C9 149°; C6-O8-C9-O10 6° | 0.00 |
| 2 | C1-O2-C3-O4 1°; O2-C3-C5-C6 -170°; C3-C5-C6-C7 69°; C5-C6-O8-C9 79°; C6-O8-C9-O10 5° | 0.24 |
| 3 | C1-O2-C3-O4 6°; O2-C3-C5-C6 102°; C3-C5-C6-C7 163°; C5-C6-O8-C9 88°; C6-O8-C9-O10 -5° | 0.38 |
| 4 | C1-O2-C3-O4 1°; O2-C3-C5-C6 -171°; C3-C5-C6-C7 71°; C5-C6-O8-C9 158°; C6-O8-C9-O10 -5° | 0.64 |
| 5 | C1-O2-C3-O4 -3°; O2-C3-C5-C6 -108°; C3-C5-C6-C7 -62°; C5-C6-O8-C9 158°; C6-O8-C9-O10 -4° | 0.81 |

CSc1ncc(C(C)=O)cn1

| conformer | shape | energy above the lowest (kcal/mol) |
| --- | --- | --- |
| 1 | C1-S2-C3-N4 180°; C5-C6-C7-C8 0° | 0.00 |
| 2 | C1-S2-C3-N4 0°; C5-C6-C7-C8 0° | 0.07 |

CS[C@@H]1CCC[C@@H](S(=O)(=O)c2ccc(B(O)O)cn2)C1

| conformer | shape | energy above the lowest (kcal/mol) |
| --- | --- | --- |
| 1 | C1-S2-C3-C4 -65°; C6-C7-S8-O9 -59°; C7-S8-C11-C12 -131°; C13-C14-B15-O16 177°; C14-B15-O16-H34 -1°; S2 on C3 axial; S8 on C7 equatorial | 0.00 |
| 2 | C1-S2-C3-C4 -176°; C6-C7-S8-O9 92°; C7-S8-C11-C12 144°; C13-C14-B15-O16 -178°; C14-B15-O16-H34 -180°; S2 on C3 axial; S8 on C7 equatorial | 0.79 |
| 3 | C1-S2-C3-C4 -169°; C6-C7-S8-O9 -180°; C7-S8-C11-C12 130°; C13-C14-B15-O16 -1°; C14-B15-O16-H34 -180°; S2 on C3 equatorial; S8 on C7 axial | 1.69 |
| 4 | C1-S2-C3-C4 59°; C6-C7-S8-O9 77°; C7-S8-C11-C12 -130°; C13-C14-B15-O16 -179°; C14-B15-O16-H34 180°; S2 on C3 equatorial; S8 on C7 axial | 2.46 |
| 5 | C1-S2-C3-C4 -62°; C6-C7-S8-O9 -170°; C7-S8-C11-C12 124°; C13-C14-B15-O16 180°; C14-B15-O16-H34 -179°; S2 on C3 axial; S8 on C7 equatorial | 3.18 |

CS[C@@H]1CCC[C@H](S(=O)(=O)c2ccc(B(O)O)cn2)C1

| conformer | shape | energy above the lowest (kcal/mol) |
| --- | --- | --- |
| 1 | C1-S2-C3-C4 -173°; C6-C7-S8-O9 -71°; C7-S8-C11-C12 131°; C13-C14-B15-O16 175°; C14-B15-O16-H34 -2°; S2 on C3 equatorial; S8 on C7 equatorial | 0.00 |
| 2 | C1-S2-C3-C4 64°; C6-C7-S8-O9 -72°; C7-S8-C11-C12 134°; C13-C14-B15-O16 -179°; C14-B15-O16-H34 180°; S2 on C3 equatorial; S8 on C7 equatorial | 1.54 |
| 3 | C1-S2-C3-C4 -67°; C6-C7-S8-O9 -168°; C7-S8-C11-C12 118°; C13-C14-B15-O16 -4°; C14-B15-O16-H34 179°; S2 on C3 equatorial; S8 on C7 equatorial | 1.64 |
| 4 | C1-S2-C3-C4 -68°; C6-C7-S8-O9 39°; C7-S8-C11-C12 -123°; C13-C14-B15-O16 0°; C14-B15-O16-H34 -180°; S2 on C3 equatorial; S8 on C7 equatorial | 2.77 |

NC(=O)c1cccc2cocc12

| conformer | shape | energy above the lowest (kcal/mol) |
| --- | --- | --- |
| 1 | H13-N1-C2-O3 158°; N1-C2-C4-C5 -18° | 0.00 |
| 2 | H13-N1-C2-O3 12°; N1-C2-C4-C5 155° | 0.85 |

CC[C@@]12C[C@@H](S(N)(=O)=O)C[C@@H]1[C@@H]2N(C)[C@@H](C)NCc1ccccn1

| conformer | shape | energy above the lowest (kcal/mol) |
| --- | --- | --- |
| 1 | C1-C2-C3-C4 64°; C4-C5-S6-N7 179°; C5-S6-N7-H33 -120°; C11-C12-N13-C14 73°; C12-N13-C15-C16 -49° | 0.00 |
| 2 | C1-C2-C3-C4 67°; C4-C5-S6-N7 62°; C5-S6-N7-H33 -118°; C11-C12-N13-C14 -155°; C12-N13-C15-C16 69° | 1.16 |
| 3 | C1-C2-C3-C4 -64°; C4-C5-S6-N7 -179°; C5-S6-N7-H33 -121°; C11-C12-N13-C14 83°; C12-N13-C15-C16 168° | 2.36 |
| 4 | C1-C2-C3-C4 -64°; C4-C5-S6-N7 -63°; C5-S6-N7-H33 -114°; C11-C12-N13-C14 81°; C12-N13-C15-C16 147° | 3.09 |
| 5 | C1-C2-C3-C4 68°; C4-C5-S6-N7 -179°; C5-S6-N7-H33 -122°; C11-C12-N13-C14 82°; C12-N13-C15-C16 167° | 3.36 |